Heats of reaction (computed, gas phase, 298.15 K, from a machine-learned potential, ±3 kJ/mol):

reaction                                                           type                           ΔH (kJ/mol)
CC(=O)CC(=S)OCO + hydrogen, [H][H] ⇌ CC(O)CC(=S)OCO                hydrogenation of the C=O bond  -62.1
CC(=O)CC(=S)OCO + hydroxylamine, NO ⇌ CC(CC(=S)OCO)=NO + water, O  oxime formation                -43.2